Computed conformers of C#CC[C@@H]1C(=O)NC(=O)[C@@H]1N (isolated molecules, atoms numbered as in the SMILES, hydrogens last, ±0.1 kcal/mol):

conformer: shape | relative energy (kcal/mol)
1: C2-C3-C4-C5 60°; C8-C10-N11-H18 68° | 0.00
2: C2-C3-C4-C5 -177°; C8-C10-N11-H18 54° | 0.71
3: C2-C3-C4-C5 -169°; C8-C10-N11-H18 -50° | 3.00
4: C2-C3-C4-C5 62°; C8-C10-N11-H18 174° | 3.28

19
C#CC[C@@H]1C(=O)NC(=O)[C@@H]1N conformer 1, 0.00 kcal/mol
C -2.377 -0.498 -1.011
C -1.488 0.313 -1.070
C -0.370 1.256 -1.079
C 0.868 0.702 -0.358
C 1.321 -0.574 -1.051
O 1.788 -0.675 -2.157
N 1.054 -1.630 -0.198
C 0.482 -1.253 1.005
O 0.010 -1.998 1.824
C 0.609 0.270 1.096
N -0.470 0.961 1.763
H -3.167 -1.207 -0.973
H -0.672 2.180 -0.587
H -0.096 1.488 -2.107
H 1.660 1.444 -0.432
H 1.146 -2.592 -0.485
H 1.522 0.444 1.669
H -0.458 0.729 2.747
H -1.362 0.642 1.405

19
C#CC[C@@H]1C(=O)NC(=O)[C@@H]1N conformer 2, 0.71 kcal/mol
C 2.936 1.424 0.801
C 2.304 0.480 0.397
C 1.486 -0.631 -0.084
C 0.079 -0.577 0.505
C -0.757 -1.767 0.060
O -0.403 -2.912 -0.051
N -2.040 -1.300 -0.170
C -2.158 0.074 -0.128
O -3.166 0.700 -0.334
C -0.773 0.652 0.148
N -0.349 1.274 -1.101
H 3.513 2.241 1.157
H 1.427 -0.596 -1.171
H 1.942 -1.581 0.190
H 0.152 -0.653 1.592
H -2.798 -1.904 -0.446
H -0.842 1.347 0.988
H -1.059 1.933 -1.397
H 0.506 1.796 -0.953

19
C#CC[C@@H]1C(=O)NC(=O)[C@@H]1N conformer 3, 3.00 kcal/mol
C -3.422 0.382 0.695
C -2.353 -0.157 0.833
C -1.054 -0.811 0.958
C -0.198 -0.587 -0.282
C 1.043 -1.466 -0.316
O 1.165 -2.591 0.094
N 2.032 -0.736 -0.958
C 1.684 0.582 -1.212
O 2.369 1.384 -1.794
C 0.341 0.830 -0.522
N 0.532 1.574 0.717
H -4.366 0.856 0.592
H -0.543 -0.431 1.842
H -1.187 -1.885 1.091
H -0.777 -0.883 -1.161
H 2.931 -1.124 -1.194
H -0.306 1.414 -1.170
H 1.250 1.144 1.290
H 0.858 2.506 0.498

19
C#CC[C@@H]1C(=O)NC(=O)[C@@H]1N conformer 4, 3.28 kcal/mol
C 1.732 1.922 0.462
C 1.450 0.797 0.788
C 1.043 -0.566 1.129
C -0.023 -1.112 0.170
C 0.552 -1.156 -1.237
O 1.433 -1.874 -1.639
N -0.088 -0.181 -1.973
C -1.042 0.543 -1.268
O -1.576 1.544 -1.658
C -1.283 -0.219 0.037
N -1.679 0.658 1.105
H 1.994 2.912 0.180
H 1.909 -1.227 1.094
H 0.653 -0.584 2.147
H -0.268 -2.127 0.478
H 0.209 0.078 -2.900
H -2.129 -0.876 -0.184
H -1.932 0.144 1.936
H -0.956 1.325 1.334